# Conformers of CO/C(CCc1ccccc1)=N/COC(C)=O, computed (isolated molecules, atoms numbered as in the SMILES, hydrogens last, ±0.1 kcal/mol)

| conformer | shape | ΔE (kcal/mol) |
| --- | --- | --- |
| 1 | C1-O2-C3-C4 179°; O2-C3-C4-C5 -59°; C3-C4-C5-C6 -174°; C4-C5-C6-C7 -96°; C3-N12-C13-O14 -118° | 0.00 |
| 2 | C1-O2-C3-C4 176°; O2-C3-C4-C5 -101°; C3-C4-C5-C6 58°; C4-C5-C6-C7 83°; C3-N12-C13-O14 125° | 0.53 |
| 3 | C1-O2-C3-C4 178°; O2-C3-C4-C5 -75°; C3-C4-C5-C6 -64°; C4-C5-C6-C7 89°; C3-N12-C13-O14 -179° | 0.87 |
| 4 | C1-O2-C3-C4 -178°; O2-C3-C4-C5 76°; C3-C4-C5-C6 -179°; C4-C5-C6-C7 98°; C3-N12-C13-O14 69° | 1.62 |